Calculated positions (nm), displacements from the relaxed shape (nm), forces (kJ/mol/nm, ±9) and work on the way back, half of force times distance (kJ/mol), distorted molecules. Atoms in the order of the SMILES, hydrogens last

COC(COC(F)(F)F)(OC)c1cccs1:

27
positions, displacements, forces, work
C -0.0464 0.0093 -0.2722 0.0040 0.0008 -0.0034 -4446 -794 1355 11.5
O -0.0578 0.0740 -0.1295 -0.0074 0.0029 0.0118 1117 -944 -4156 30.0
C 0.0278 0.0148 -0.0369 -0.0019 0.0049 0.0075 1041 -5313 -6212 37.3
C -0.0023 -0.1409 -0.0347 -0.0043 -0.0014 -0.0049 1948 531 1194 7.5
O -0.1364 -0.1547 -0.0018 0.0013 -0.0007 0.0019 -1026 -803 284 0.1
C -0.1801 -0.2826 0.0119 -0.0009 -0.0026 -0.0004 3686 626 1226 2.7
F -0.1528 -0.3513 -0.1021 0.0069 0.0032 -0.0047 -736 -108 1337 5.9
F -0.1219 -0.3464 0.1231 -0.0055 -0.0036 0.0108 592 251 -1931 12.5
F -0.2993 -0.2785 0.0482 0.0092 -0.0002 0.0096 -3717 -181 -688 20.4
O 0.1757 0.0094 -0.0761 0.0096 -0.0021 0.0024 -4599 -1668 790 19.4
C 0.2104 0.1361 -0.0961 -0.0093 -0.0054 0.0043 6180 1493 -1416 35.8
C 0.0021 0.0815 0.0761 -0.0002 -0.0013 -0.0083 738 1912 8372 36.1
C 0.0715 0.0652 0.1995 -0.0025 -0.0075 -0.0009 -2205 1872 -553 4.0
C 0.0130 0.1447 0.3071 -0.0070 -0.0073 0.0022 3082 -2428 -1875 4.0
C -0.0843 0.2185 0.2651 0.0075 -0.0015 -0.0001 -3903 1700 -1235 15.8
S -0.1271 0.1865 0.1034 0.0042 -0.0020 0.0014 -945 766 -681 3.2
H 0.0482 -0.0178 -0.3057 -0.0031 -0.0041 -0.0041 1911 13 133 3.3
H -0.1117 -0.0934 -0.2737 -0.0020 -0.0104 -0.0061 1382 2448 282 15.0
H -0.0960 0.0770 -0.3474 -0.0002 -0.0025 -0.0103 555 -370 1242 6.0
H 0.0629 -0.1805 0.0455 0.0024 -0.0024 -0.0079 -379 73 -177 -0.2
H 0.0228 -0.1988 -0.1239 -0.0064 -0.0069 -0.0026 12 677 -218 2.1
H 0.3293 0.1152 -0.1169 0.0048 -0.0116 0.0074 -2363 1424 409 12.4
H 0.2004 0.1995 -0.0121 -0.0101 -0.0038 -0.0009 6 544 1182 1.6
H 0.1746 0.1943 -0.1792 0.0052 0.0034 0.0043 -663 -413 -781 4.1
H 0.1661 0.0240 0.2068 0.0035 0.0124 -0.0027 1422 -1189 96 5.0
H 0.0516 0.1580 0.4008 -0.0100 -0.0002 -0.0035 1055 -187 2127 9.0
H -0.1517 0.2807 0.3228 0.0010 -0.0063 -0.0007 256 67 -105 0.0

Sum of the work: 304.5 kJ/mol. Energy above the relaxed shape: 309.4 kJ/mol

O=C(CCF)OCc1ccc(Cl)cc1:

24
positions, displacements, forces, work
O -0.0225 -0.2026 -0.0305 0.0071 -0.0043 0.0074 -2888 2742 272 15.1
C -0.1187 -0.1236 -0.0044 0.0017 0.0025 0.0013 3081 -4042 802 1.9
C -0.2219 -0.1610 0.1018 0.0024 0.0001 0.0040 -1401 1489 -2004 5.6
C -0.2611 -0.3032 0.0989 -0.0002 0.0039 0.0072 582 -520 -2060 8.5
F -0.3295 -0.3294 -0.0226 -0.0003 0.0023 0.0040 31 197 756 -1.7
O -0.1357 -0.0030 -0.0507 0.0050 0.0003 0.0049 -981 603 -169 2.8
C -0.0460 0.0462 -0.1455 -0.0035 0.0040 0.0060 3525 -1809 -2179 16.3
C 0.0810 0.1052 -0.0773 0.0062 -0.0005 0.0057 -5538 1834 -1919 23.1
C 0.0752 0.2363 -0.0424 0.0061 -0.0035 0.0029 -3237 3026 -499 15.9
C 0.1776 0.2997 0.0240 0.0022 -0.0003 0.0033 -2158 138 -1085 4.2
C 0.2867 0.2292 0.0478 -0.0018 0.0049 -0.0010 3502 -2948 1366 11.1
Cl 0.4190 0.2985 0.1335 -0.0026 0.0003 0.0024 413 528 245 0.2
C 0.3002 0.0917 0.0193 0.0035 0.0010 0.0075 -3965 2119 -1638 12.0
C 0.1874 0.0386 -0.0484 -0.0020 0.0067 0.0054 5422 -5698 433 23.3
H -0.1824 -0.1387 0.1970 -0.0016 0.0005 0.0014 437 540 1076 -0.5
H -0.3103 -0.0967 0.0771 0.0020 0.0016 -0.0084 562 -457 721 2.8
H -0.3205 -0.3351 0.1802 0.0062 -0.0007 0.0062 -754 -134 724 0.0
H -0.1715 -0.3615 0.0914 0.0004 0.0082 -0.0008 426 -509 218 2.1
H -0.0061 -0.0395 -0.2179 0.0054 0.0027 -0.0052 -983 1323 1653 5.2
H -0.0948 0.1143 -0.2146 0.0013 -0.0002 -0.0023 -260 345 608 0.9
H -0.0233 0.2977 -0.0709 -0.0040 -0.0004 -0.0032 2245 -1292 770 5.5
H 0.1675 0.3978 0.0551 -0.0040 -0.0061 0.0052 -18 1707 424 4.1
H 0.3808 0.0316 0.0353 -0.0050 -0.0027 0.0008 2123 -1037 626 3.7
H 0.1948 -0.0716 -0.0848 0.0012 0.0009 -0.0032 -166 1854 856 0.6

Sum of the work: 162.6 kJ/mol. Energy above the relaxed shape: 163.0 kJ/mol